**Calculated conformers (gas phase, atoms numbered as in the SMILES, hydrogens last, ±0.1 kcal/mol)**

NS(=O)(=O)[C@@]1(O)CC[C@H](NC(=O)Nc2nnsn2)C1

{"conformer": "1", "shape": "H20-N1-S2-O3 138°; N1-S2-C5-O6 66°; S2-C5-O6-H22 57°; C8-C9-N10-C11 141°; C9-N10-C11-O12 -6°; hydrogen bond N10-H···N18 2.02 Å", "energy_above_the_lowest_kcal_per_mol": 0.00}
{"conformer": "2", "shape": "H20-N1-S2-O3 -10°; N1-S2-C5-O6 -68°; S2-C5-O6-H22 -56°; C8-C9-N10-C11 83°; C9-N10-C11-O12 2°; hydrogen bond N10-H···N18 2.01 Å", "energy_above_the_lowest_kcal_per_mol": 0.42}
{"conformer": "3", "shape": "H20-N1-S2-O3 -8°; N1-S2-C5-O6 -172°; S2-C5-O6-H22 60°; C8-C9-N10-C11 80°; C9-N10-C11-O12 1°; hydrogen bond N10-H···N18 2.02 Å", "energy_above_the_lowest_kcal_per_mol": 0.88}
{"conformer": "4", "shape": "H20-N1-S2-O3 123°; N1-S2-C5-O6 -67°; S2-C5-O6-H22 -57°; C8-C9-N10-C11 80°; C9-N10-C11-O12 0°; hydrogen bond N10-H···N15 1.98 Å", "energy_above_the_lowest_kcal_per_mol": 0.92}
{"conformer": "5", "shape": "H20-N1-S2-O3 144°; N1-S2-C5-O6 170°; S2-C5-O6-H22 -55°; C8-C9-N10-C11 165°; C9-N10-C11-O12 0°; hydrogen bond N10-H···N18 2.02 Å", "energy_above_the_lowest_kcal_per_mol": 1.35}

COC[C@@H]1CCC=C[C@@H]1C

{"conformer": "1", "shape": "C1-O2-C3-C4 -179°; O2-C3-C4-C5 179°", "energy_above_the_lowest_kcal_per_mol": 0.00}
{"conformer": "2", "shape": "C1-O2-C3-C4 178°; O2-C3-C4-C5 -67°", "energy_above_the_lowest_kcal_per_mol": 0.49}
{"conformer": "3", "shape": "C1-O2-C3-C4 -180°; O2-C3-C4-C5 -53°", "energy_above_the_lowest_kcal_per_mol": 0.81}
{"conformer": "4", "shape": "C1-O2-C3-C4 -178°; O2-C3-C4-C5 -154°", "energy_above_the_lowest_kcal_per_mol": 1.59}
{"conformer": "5", "shape": "C1-O2-C3-C4 180°; O2-C3-C4-C5 49°", "energy_above_the_lowest_kcal_per_mol": 1.61}

COC[C@@H]1CCC=C[C@H]1C

{"conformer": "1", "shape": "C1-O2-C3-C4 -179°; O2-C3-C4-C5 64°", "energy_above_the_lowest_kcal_per_mol": 0.00}
{"conformer": "2", "shape": "C1-O2-C3-C4 179°; O2-C3-C4-C5 -64°", "energy_above_the_lowest_kcal_per_mol": 0.12}
{"conformer": "3", "shape": "C1-O2-C3-C4 179°; O2-C3-C4-C5 -55°", "energy_above_the_lowest_kcal_per_mol": 0.26}
{"conformer": "4", "shape": "C1-O2-C3-C4 -178°; O2-C3-C4-C5 -170°", "energy_above_the_lowest_kcal_per_mol": 0.41}

CC(=O)[C@@H](C=O)/C=C/[S@@](C)=O

{"conformer": "1", "shape": "C1-C2-C4-C5 89°; C2-C4-C5-O6 -93°; C2-C4-C7-C8 -51°; C7-C8-S9-C10 -117°", "energy_above_the_lowest_kcal_per_mol": 0.00}
{"conformer": "2", "shape": "C1-C2-C4-C5 106°; C2-C4-C5-O6 -108°; C2-C4-C7-C8 -47°; C7-C8-S9-C10 -119°", "energy_above_the_lowest_kcal_per_mol": 0.10}
{"conformer": "3", "shape": "C1-C2-C4-C5 118°; C2-C4-C5-O6 -117°; C2-C4-C7-C8 -43°; C7-C8-S9-C10 -119°", "energy_above_the_lowest_kcal_per_mol": 0.14}
{"conformer": "4", "shape": "C1-C2-C4-C5 128°; C2-C4-C5-O6 -129°; C2-C4-C7-C8 129°; C7-C8-S9-C10 -118°", "energy_above_the_lowest_kcal_per_mol": 0.62}
{"conformer": "5", "shape": "C1-C2-C4-C5 81°; C2-C4-C5-O6 2°; C2-C4-C7-C8 -63°; C7-C8-S9-C10 -116°", "energy_above_the_lowest_kcal_per_mol": 1.03}